Enthalpies of isomers of C9H14O4 (computed, isolated molecules, 298.15 K, ±1 kJ/mol)

isomer: enthalpy above the lowest of these (kJ/mol)
- CC(=O)OCC(=O)/C=C(\O)C(C)C: 0.0
- CC(=O)OCC(=O)/C=C(/O)C(C)C: 42.9